**Computed bonds broken and formed (gas phase, 298.15 K, bond dissociation enthalpies in kJ/mol, machine-learned potential, ±1.9 kJ/mol)**

C=CC(O)Cl + chloromethane (CCl) → C=CC(C)(O)Cl + hydrogen chloride (Cl): ΔH -54.3 kJ/mol
  broken: C-H in C=CC(O)Cl 347.1, C-Cl in chloromethane (CCl) 349.7
  formed: C-C in C=CC(C)(O)Cl 320.0, H-Cl in hydrogen chloride (Cl) 431.1

C=CC(O)OC(C)=O + hydrogen sulfide (S) → C=CC(S)OC(C)=O + water (O): ΔH -2.0 kJ/mol
  broken: C-O in C=CC(O)OC(C)=O 361.8, S-H in hydrogen sulfide (S) 380.5
  formed: C-S in C=CC(S)OC(C)=O 247.9, O-H in water (O) 496.4